Electron affinities of radicals, computed (gas phase, 298.15 K, ±0.6 kcal/mol):

radical,anion,electron affinity (kcal/mol)
[CH2]C(=O)Nc1ccc(C(=O)O)cc1,[CH2-]C(=O)Nc1ccc(C(=O)O)cc1,52.6
O=C([C]1CCC2NCSCC12)c1ccnnc1,O=C(c1ccnnc1)[C-]1CCC2NCSCC12,59.5
CC(=O)[N]c1ccc(C(=O)O)cc1,CC(=O)[N-]c1ccc(C(=O)O)cc1,71.1
CC(=O)Nc1ccc(C([O])=O)cc1,CC(=O)Nc1ccc(C(=O)[O-])cc1,83.3
[NH]S(=O)(=O)c1n[nH]c2ccncc12,[NH-]S(=O)(=O)c1n[nH]c2ccncc12,83.7
CC(C)c1ccc2c(c1)[N]C([N+](=O)[O-])=N2,CC(C)c1ccc2nc([N+](=O)[O-])[n-]c2c1,89.7
NS(=O)(=O)C1=N[N]c2ccncc21,NS(=O)(=O)c1n[n-]c2ccncc12,91.5